## Calculated conformers (isolated molecules, atoms numbered as in the SMILES, hydrogens last, ±0.4 kJ/mol)

### OC(O)(Cc1cccs1)c1ccncc1

| conformer | shape | ΔE (kJ/mol) |
| --- | --- | --- |
| 1 | H16-O1-C2-O3 -54°; O1-C2-O3-H17 -68°; O1-C2-C4-C5 67°; C2-C4-C5-C6 -78°; O1-C2-C10-C11 -146° | 0.00 |
| 2 | H16-O1-C2-O3 57°; O1-C2-O3-H17 65°; O1-C2-C4-C5 -174°; C2-C4-C5-C6 105°; O1-C2-C10-C11 28° | 2.64 |
| 3 | H16-O1-C2-O3 65°; O1-C2-O3-H17 57°; O1-C2-C4-C5 66°; C2-C4-C5-C6 -73°; O1-C2-C10-C11 150° | 3.35 |
| 4 | H16-O1-C2-O3 -61°; O1-C2-O3-H17 -55°; O1-C2-C4-C5 -174°; C2-C4-C5-C6 -76°; O1-C2-C10-C11 -146° | 4.21 |
| 5 | H16-O1-C2-O3 77°; O1-C2-O3-H17 -69°; O1-C2-C4-C5 59°; C2-C4-C5-C6 -90°; O1-C2-C10-C11 29° | 5.60 |

### C[C@H](O)CC[C@]1(C(F)(F)F)C[C@@H]1C(N)=O

| conformer | shape | ΔE (kJ/mol) |
| --- | --- | --- |
| 1 | C1-C2-O3-H20 -168°; C1-C2-C4-C5 -164°; C2-C4-C5-C6 -150°; C4-C5-C6-C7 -70°; C5-C6-C7-F8 64°; hydrogen bond O3-H···O15 2.03 Å | 0.00 |
| 2 | C1-C2-O3-H20 -99°; C1-C2-C4-C5 179°; C2-C4-C5-C6 -159°; C4-C5-C6-C7 -79°; C5-C6-C7-F8 -179°; hydrogen bond O3-H···O15 2.06 Å | 1.98 |
| 3 | C1-C2-O3-H20 -77°; C1-C2-C4-C5 -166°; C2-C4-C5-C6 -64°; C4-C5-C6-C7 -60°; C5-C6-C7-F8 -174°; hydrogen bond N14-H···O3 2.26 Å | 4.13 |
| 4 | C1-C2-O3-H20 -77°; C1-C2-C4-C5 -177°; C2-C4-C5-C6 -149°; C4-C5-C6-C7 -63°; C5-C6-C7-F8 65°; hydrogen bond O3-H···O15 2.09 Å | 9.01 |
| 5 | C1-C2-O3-H20 -180°; C1-C2-C4-C5 -74°; C2-C4-C5-C6 -65°; C4-C5-C6-C7 -50°; C5-C6-C7-F8 73° | 10.69 |